Bond strengths (calculated, gas phase, 298.15 K, some bonds left out, machine-learned potential, ±0.4 kcal/mol)

CS(=O)COC=O:

bond: radicals formed, bond dissociation enthalpy (kcal/mol)
- C-S: C[S]=O + [CH2]OC=O, 49.3
- C-S: [CH3] (methyl radical) + O=COC[S]=O, 54.4
- C-O: [CH2]S(C)=O + [O]C=O, 87.0
- C-H: CS(=O)[CH]OC=O + [H] (hydrogen atom), 98.6
- C-H: CS(=O)CO[C]=O + [H] (hydrogen atom), 99.0
- C-H: [CH2]S(=O)COC=O + [H] (hydrogen atom), 101.2

NC(=O)COC=O:

- C-C: N[C]=O + [CH2]OC=O, 85.7
- C-O: [CH2]C(N)=O + [O]C=O, 87.0
- C-H: NC(=O)[CH]OC=O + [H] (hydrogen atom), 93.4
- C-O: NC(=O)C[O] + [CH]=O (formyl radical), 97.7
- C-H: NC(=O)CO[C]=O + [H] (hydrogen atom), 99.5
- C-N: [NH2] (amino radical) + O=[C]COC=O, 100.3
- N-H: [NH]C(=O)COC=O + [H] (hydrogen atom), 113.8

NCOC=O:

- C-O: [CH2]N + [O]C=O, 89.7
- C-N: [NH2] (amino radical) + [CH2]OC=O, 90.8
- C-H: N[CH]OC=O + [H] (hydrogen atom), 96.6
- C-H: NCO[C]=O + [H] (hydrogen atom), 97.8
- C-O: NC[O] + [CH]=O (formyl radical), 99.2
- N-H: [NH]COC=O + [H] (hydrogen atom), 103.9

O=COCB(O)O:

- C-O: [O]C=O + [CH2]B(O)O, 86.5
- C-H: O=CO[CH]B(O)O + [H] (hydrogen atom), 92.1
- C-O: [CH]=O (formyl radical) + [O]CB(O)O, 97.1
- C-H: O=[C]OCB(O)O + [H] (hydrogen atom), 100.0
- C-B: [CH2]OC=O + O[B]O, 102.5
- O-H: [O]B(O)COC=O + [H] (hydrogen atom), 116.0
- B-O: O=COC[B]O + [OH] (hydroxyl radical), 150.0

O=COCBr:

- C-Br: [CH2]OC=O + [Br] (bromine atom), 65.7
- C-O: [O]C=O + [CH2]Br, 86.7
- C-O: [CH]=O (formyl radical) + [O]CBr, 93.9
- C-H: O=CO[CH]Br + [H] (hydrogen atom), 97.8
- C-H: O=[C]OCBr + [H] (hydrogen atom), 97.9

O=COCC(=O)O:

- C-O: [O]C=O + [CH2]C(=O)O, 84.8
- C-C: [CH2]OC=O + O=[C]O, 89.4
- C-H: O=CO[CH]C(=O)O + [H] (hydrogen atom), 93.3
- C-O: [CH]=O (formyl radical) + [O]CC(=O)O, 100.4
- C-H: O=[C]OCC(=O)O + [H] (hydrogen atom), 100.4
- C-O: O=[C]COC=O + [OH] (hydroxyl radical), 109.2
- O-H: [O]C(=O)COC=O + [H] (hydrogen atom), 111.6

O=COCC(F)(F)F:

- C-O: [O]C=O + [CH2]C(F)(F)F, 89.7
- C-C: [CH2]OC=O + F[C](F)F, 96.0
- C-O: [CH]=O (formyl radical) + [O]CC(F)(F)F, 99.3
- C-H: O=CO[CH]C(F)(F)F + [H] (hydrogen atom), 100.3
- C-H: O=[C]OCC(F)(F)F + [H] (hydrogen atom), 100.3
- C-F: O=COC[C](F)F + [F] (fluorine atom), 126.7

O=COCC(F)F:

- C-O: [O]C=O + [CH2]C(F)F, 90.8
- C-C: [CH2]OC=O + F[CH]F, 92.4
- C-O: [CH]=O (formyl radical) + [O]CC(F)F, 99.6
- C-H: O=CO[CH]C(F)F + [H] (hydrogen atom), 99.9
- C-H: O=[C]OCC(F)F + [H] (hydrogen atom), 100.4
- C-H: O=COC[C](F)F + [H] (hydrogen atom), 102.2
- C-F: O=COC[CH]F + [F] (fluorine atom), 119.1